Bond strengths of CN(C)c1ccc(S)cn1 (calculated, isolated molecules, 298.15 K, from a machine-learned potential, ±0.5 kcal/mol)

bond	radicals formed	bond dissociation enthalpy (kcal/mol)
C-N	[CH3] + C[N]c1ccc(S)cn1	72.5
C-N	C[N]C + Sc1cc[c]nc1	96.9
C-S	CN(C)c1cc[c]cn1 + [SH]	89.4
C-H	[CH2]N(C)c1ccc(S)cn1 + [H]	90.6
C-H	CN(C)c1[c]cc(S)cn1 + [H]	110.9
C-H	CN(C)c1c[c]c(S)cn1 + [H]	112.6
S-H	CN(C)c1ccc([S])cn1 + [H]	75.9
C-H	CN(C)c1ccc(S)[c]n1 + [H]	107.4